## Weakest bonds, computed (isolated molecules, 298.15 K, ±2 kJ/mol)

| molecule | weakest bond | bond dissociation enthalpy (kJ/mol) |
| --- | --- | --- |
| O=C(O)N(c1ccc(Cl)cc1)[N+](=O)[O-] | N-N | 130 |
| COOCC(=O)NCNC(C)=O | O-O | 161 |
| CC(C)(C)CC(=O)OO | O-O | 192 |
| CC(C)OO | O-O | 190 |
| Nc1ccc(CC(=O)OO[N+](=O)[O-])cc1 | N-O | 121 |
| COOC1CC(CO)CO1 | O-O | 162 |
| CC(O)CN[N+](=O)[O-] | N-N | 210 |